Conformers of N[C@H]1C[C@H](c2ccccc2)C(=O)O1 (calculated, isolated molecules, atoms numbered as in the SMILES, hydrogens last, ±0.1 kcal/mol)

conformer: shape | relative energy (kcal/mol)
1: H14-N1-C2-C3 -59°; C3-C4-C5-C6 -107° | 0.00
2: H14-N1-C2-C3 -58°; C3-C4-C5-C6 178° | 0.17
3: H14-N1-C2-C3 -54°; C3-C4-C5-C6 -75° | 0.66
4: H14-N1-C2-C3 -174°; C3-C4-C5-C6 -73° | 2.25
5: H14-N1-C2-C3 130°; C3-C4-C5-C6 -100° | 4.03